## Conformers, computed (gas phase, atoms numbered as in the SMILES, hydrogens last, ±0.1 kcal/mol)

### CCNC(=O)NC1CC1

conformer: shape | energy above the lowest (kcal/mol)
1: C1-C2-N3-C4 -78°; C2-N3-C4-O5 -12°; N3-C4-N6-C7 18°; C4-N6-C7-C8 -86° | 0.00
2: C1-C2-N3-C4 -82°; C2-N3-C4-O5 5°; N3-C4-N6-C7 -18°; C4-N6-C7-C8 152° | 0.38
3: C1-C2-N3-C4 168°; C2-N3-C4-O5 -11°; N3-C4-N6-C7 18°; C4-N6-C7-C8 -86° | 0.57
4: C1-C2-N3-C4 -76°; C2-N3-C4-O5 -11°; N3-C4-N6-C7 170°; C4-N6-C7-C8 153° | 1.62
5: C1-C2-N3-C4 -177°; C2-N3-C4-O5 10°; N3-C4-N6-C7 -171°; C4-N6-C7-C8 -154° | 2.18

### C=C(CO/C=C\C#N)c1ccccc1

1: C1-C2-C3-O4 -132°; C2-C3-O4-C5 61°; C3-O4-C5-C6 -175°; C1-C2-C9-C10 26° | 0.00
2: C1-C2-C3-O4 -131°; C2-C3-O4-C5 64°; C3-O4-C5-C6 -174°; C1-C2-C9-C10 24° | 0.01
3: C1-C2-C3-O4 -1°; C2-C3-O4-C5 -83°; C3-O4-C5-C6 -1°; C1-C2-C9-C10 -47° | 0.14
4: C1-C2-C3-O4 137°; C2-C3-O4-C5 -68°; C3-O4-C5-C6 -20°; C1-C2-C9-C10 -33° | 0.31

### NC(=O)[C@H]1[C@H]2CCCC[C@]12/C=N/O

1: H14-N1-C2-O3 -9°; N1-C2-C4-C5 178°; C9-C10-C11-N12 -23°; C11-N12-O13-H27 -179°; C4 on C5 equatorial; C11 on C10 axial; C4 on C10 equatorial | 0.00
2: H14-N1-C2-O3 -8°; N1-C2-C4-C5 19°; C9-C10-C11-N12 -17°; C11-N12-O13-H27 178°; C4 on C5 equatorial; C11 on C10 axial; C4 on C10 equatorial | 0.59
3: H14-N1-C2-O3 179°; N1-C2-C4-C5 14°; C9-C10-C11-N12 68°; C11-N12-O13-H27 180°; C4 on C5 equatorial; C11 on C10 axial; C4 on C10 equatorial | 2.96